**Computed bond dissociation enthalpy by substituent (isolated molecules, 298.15 K, ±0.02 eV)**

substituent: molecule | product | bond dissociation enthalpy (eV)
isopropenyl: C=C(C)C(N)(O)CC#N | C=C(C)C([NH])(O)CC#N + [H] | 4.509
methyl: CC(N)(O)CC#N | CC([NH])(O)CC#N + [H] | 4.480
H: N#CCC(N)O | N#CCC([NH])O + [H] | 4.465
2-oxopropyl: CC(=O)CC(N)(O)CC#N | CC(=O)CC([NH])(O)CC#N + [H] | 4.496
acetamido: CC(=O)NC(N)(O)CC#N | CC(=O)NC([NH])(O)CC#N + [H] | 4.571
4-nitrophenyl: N#CCC(N)(O)c1ccc([N+](=O)[O-])cc1 | N#CCC([NH])(O)c1ccc([N+](=O)[O-])cc1 + [H] | 4.551

methylsulfonyl: CC(=O)OC(C[N+](=O)[O-])S(C)(=O)=O | [CH2]C(=O)OC(C[N+](=O)[O-])S(C)(=O)=O + [H] | 4.284
dimethylamino: CC(=O)OC(C[N+](=O)[O-])N(C)C | [CH2]C(=O)OC(C[N+](=O)[O-])N(C)C + [H] | 4.273
trifluoromethoxy: CC(=O)OC(C[N+](=O)[O-])OC(F)(F)F | [CH2]C(=O)OC(C[N+](=O)[O-])OC(F)(F)F + [H] | 4.286
isopropenyl: C=C(C)C(C[N+](=O)[O-])OC(C)=O | [CH2]C(=O)OC(C[N+](=O)[O-])C(=C)C + [H] | 4.286
4-methoxyphenyl: COc1ccc(C(C[N+](=O)[O-])OC(C)=O)cc1 | [CH2]C(=O)OC(C[N+](=O)[O-])c1ccc(OC)cc1 + [H] | 4.279
methyl: CC(=O)OC(C)C[N+](=O)[O-] | [CH2]C(=O)OC(C)C[N+](=O)[O-] + [H] | 4.276
cyclopropyl: CC(=O)OC(C[N+](=O)[O-])C1CC1 | [CH2]C(=O)OC(C[N+](=O)[O-])C1CC1 + [H] | 4.279
H: CC(=O)OCC[N+](=O)[O-] | [CH2]C(=O)OCC[N+](=O)[O-] + [H] | 4.279

4-pyridyl: O=C(O)CC(O)c1ccncc1 | O=C(O)[CH]C(O)c1ccncc1 + [H] | 4.212
hydroxymethyl: O=C(O)CC(O)CO | O=C(O)[CH]C(O)CO + [H] | 4.176
chloromethyl: O=C(O)CC(O)CCl | O=C(O)[CH]C(O)CCl + [H] | 4.149
ethynyl: C#CC(O)CC(=O)O | C#CC(O)[CH]C(=O)O + [H] | 4.221
amino: NC(O)CC(=O)O | NC(O)[CH]C(=O)O + [H] | 4.209
hydroxy: O=C(O)CC(O)O | O=C(O)[CH]C(O)O + [H] | 4.270
propynyl: CC#CC(O)CC(=O)O | CC#CC(O)[CH]C(=O)O + [H] | 4.208
2-furyl: O=C(O)CC(O)c1ccco1 | O=C(O)[CH]C(O)c1ccco1 + [H] | 4.226